Computed electron affinities of radicals (gas phase, 298.15 K, from a machine-learned potential, ±1.9 kJ/mol):

radical: anion; electron affinity (kJ/mol)
- CS[CH]C(=O)CC=O: CS[CH-]C(=O)CC=O; 218.3
- CSCC(=O)[CH]C=O: CSCC(=O)[CH-]C=O; 288.9
- Cc1ccc([S])cc1: Cc1ccc([S-])cc1; 218.7
- [O]C(=O)C1=NNCC1: O=C([O-])C1=NNCC1; 343.8
- O=C(O)C1=N[N]CC1: O=C(O)C1=N[N-]CC1; 232.6
- CCC([NH])CCO: CCC([NH-])CCO; 153.0
- CCC(N)CC[O]: CCC(N)CC[O-]; 208.5
- CCOC(=S)[CH]C(N)=O: CCOC(=S)[CH-]C(N)=O; 285.0
- CCOC(=S)CC([NH])=O: CCOC(=S)CC([NH-])=O; 303.6
- N#C[CH]N=CC=CCO: N#C[CH-]N=CC=CCO; 214.7
- N#CCN=CC=CC[O]: N#CCN=CC=CC[O-]; 262.5
- [C]#CCC(N)=S: [C-]#CCC(N)=S; 356.2
- C#CCC([NH])=S: C#CCC([NH-])=S; 283.2
- O=Cc1cnc([S])nc1: O=Cc1cnc([S-])nc1; 319.7
- [S]CC=CBr: [S-]CC=CBr; 230.2
- N#Cc1csc([S])n1: N#Cc1csc([S-])n1; 323.7